Calculated reaction enthalpies from bond strengths (isolated molecules, 298.15 K, bond dissociation enthalpies in kJ/mol, machine-learned potential, ±2 kJ/mol):

C=CC(CCl)SC=CCl + methane, C → CSC=CCl + C=CCCCl: ΔH 18.2 kJ/mol
  broken: S-C in C=CC(CCl)SC=CCl 218.3, C-H in methane, C 438.0
  formed: S-C in CSC=CCl 278.3, C-H in C=CCCCl 359.8